**Reaction enthalpies from bond strengths, calculated (isolated molecules, 298.15 K, bond dissociation enthalpies in kJ/mol, ±1.8 kJ/mol)**

C=COCSC + C -> C=COC + CSC: ΔH 19.6 kJ/mol
  broken: O-C in C=COCSC 240.9, C-H in C 438.0
  formed: O-C in C=COC 268.2, C-H in CSC 391.1